Calculated tautomers (isolated molecules, 298.15 K, ±0.016 eV):

{"tautomer_a": "C=NC(O)=CC(=O)O", "tautomer_b": "C=NC(=O)CC(=O)O", "delta_h_a_to_b_ev": -0.021, "delta_g_a_to_b_ev": -0.081, "b_at_equilibrium": 96}
{"tautomer_a": "C=NC(=O)C=C(O)O", "tautomer_b": "C=NC(=O)CC(=O)O", "delta_h_a_to_b_ev": -0.271, "delta_g_a_to_b_ev": -0.325, "b_at_equilibrium": ">99"}